**Reaction thermochemistry (calculated, gas phase, 298.15 K, from a machine-learned potential, ±0.9 kcal/mol)**

reaction: reaction enthalpy (kcal/mol)
COC(C)CCCc1ccccc1 + O[N+](=O)[O-] -> COC(C)CCCc1ccc([N+](=O)[O-])cc1 + O: -31.3